Vibrations (computed, isolated molecules, harmonic):

O=C([C@H]1CCNC1)[C@@H](CCCn1cnnc1)[C@@H]1CC[C@@H](CO)CC1, C18H30N4O2:

Frequencies (harmonic, cm-1): 25, 27, 33, 39, 43, 65, 67, 69, 91, 98, 117, 132, 167, 188, 201, 215, 236, 243, 256, 268, 291, 295, 316, 338, 353, 378, 383, 423, 457, 467, 478, 531, 594, 599, 651, 656, 661, 692, 718, 763, 792, 804, 825, 829, 833, 854, 858, 868, 878, 890, 903, 915, 932, 942, 955, 957, 962, 968, 997, 1000, 1012, 1023, 1028, 1032, 1063, 1072, 1084, 1089, 1092, 1101, 1106, 1110, 1124, 1135, 1140, 1159, 1172, 1185, 1191, 1209, 1214, 1222, 1232, 1244, 1256, 1274, 1278, 1284, 1285, 1302, 1308, 1324, 1325, 1326, 1342, 1343, 1347, 1352, 1366, 1380, 1386, 1388, 1390, 1390, 1394, 1397, 1404, 1410, 1423, 1426, 1429, 1475, 1484, 1486, 1488, 1489, 1490, 1492, 1494, 1498, 1502, 1509, 1511, 1512, 1566, 1744, 2995, 2998, 3002, 3004, 3013, 3018, 3030, 3032, 3037, 3044, 3050, 3054, 3059, 3062, 3064, 3068, 3070, 3083, 3083, 3085, 3094, 3096, 3105, 3117, 3119, 3148, 3258, 3265, 3500, 3857
Zero-point energy: 300.6 kcal/mol
Entropy at 298.15 K (vibrations below 60 cm^-1 counted as 60): 681.2 J/(mol K)
Rotational constants (GHz): 0.297, 0.162, 0.122

CSc1nc(C(=O)O)c(S)c(C(C)C)c1Br, C10H12BrNO2S2:

Frequencies (harmonic, cm-1): 37, 49, 50, 82, 90, 129, 144, 164, 182, 194, 201, 227, 236, 239, 250, 267, 288, 343, 354, 374, 394, 428, 460, 469, 568, 570, 639, 642, 658, 736, 745, 758, 788, 817, 836, 909, 932, 934, 979, 980, 990, 1003, 1094, 1120, 1147, 1167, 1216, 1235, 1316, 1343, 1346, 1356, 1376, 1404, 1421, 1425, 1443, 1470, 1488, 1494, 1504, 1509, 1521, 1550, 1577, 1789, 2571, 3045, 3047, 3055, 3087, 3115, 3117, 3144, 3152, 3154, 3154, 3538
Zero-point energy: 129.6 kcal/mol
Entropy at 298.15 K (vibrations below 60 cm^-1 counted as 60): 564.2 J/(mol K)
Rotational constants (GHz): 0.411, 0.303, 0.182

COc1ccc(CSC[S@](C)=O)cc1, C10H14O2S2:

Frequencies (harmonic, cm-1): 32, 43, 52, 76, 104, 120, 162, 202, 212, 237, 246, 273, 314, 340, 349, 370, 424, 444, 453, 524, 556, 623, 644, 683, 698, 745, 756, 774, 803, 832, 846, 849, 912, 956, 963, 971, 982, 1032, 1082, 1099, 1124, 1151, 1183, 1184, 1199, 1214, 1230, 1238, 1276, 1291, 1329, 1339, 1356, 1411, 1453, 1455, 1469, 1478, 1480, 1506, 1518, 1554, 1630, 1662, 3022, 3041, 3052, 3068, 3090, 3119, 3148, 3151, 3158, 3161, 3175, 3185, 3205, 3218
Zero-point energy: 140.5 kcal/mol
Entropy at 298.15 K (vibrations below 60 cm^-1 counted as 60): 516.0 J/(mol K)
Rotational constants (GHz): 1.100, 0.275, 0.242

CC(=O)OC/C=C/C(=O)CBr, C7H9BrO3:

Frequencies (harmonic, cm-1): 27, 29, 45, 60, 82, 101, 159, 173, 213, 235, 247, 383, 420, 523, 570, 605, 633, 662, 710, 817, 882, 920, 958, 974, 992, 1027, 1044, 1074, 1091, 1131, 1211, 1233, 1271, 1281, 1315, 1346, 1402, 1425, 1465, 1481, 1488, 1495, 1697, 1754, 1808, 3047, 3067, 3084, 3101, 3142, 3167, 3184, 3193, 3205
Zero-point energy: 95.3 kcal/mol
Entropy at 298.15 K (vibrations below 60 cm^-1 counted as 60): 486.2 J/(mol K)
Rotational constants (GHz): 1.289, 0.295, 0.249

C#C[C@]12C[C@]1(O)[C@@H](C(C)=O)CCC[C@H]2C, C13H18O2:

Frequencies (harmonic, cm-1): 46, 97, 115, 129, 133, 154, 160, 218, 230, 243, 270, 288, 305, 337, 342, 371, 401, 450, 463, 494, 525, 545, 560, 583, 596, 603, 635, 654, 724, 756, 792, 869, 882, 900, 901, 921, 943, 965, 977, 992, 1004, 1032, 1055, 1064, 1079, 1102, 1131, 1156, 1191, 1205, 1215, 1255, 1274, 1294, 1308, 1330, 1346, 1369, 1374, 1380, 1389, 1400, 1401, 1410, 1443, 1471, 1479, 1484, 1491, 1494, 1499, 1504, 1518, 1750, 2158, 3028, 3034, 3037, 3041, 3044, 3046, 3071, 3083, 3092, 3102, 3105, 3115, 3143, 3144, 3164, 3244, 3461, 3711
Zero-point energy: 177.7 kcal/mol
Entropy at 298.15 K (vibrations below 60 cm^-1 counted as 60): 499.5 J/(mol K)
Rotational constants (GHz): 0.924, 0.503, 0.468

C#C[C@]12C[C@]1(O)[C@@H](C(C)=O)CCC[C@@H]2C, C13H18O2:

Frequencies (harmonic, cm-1): 54, 83, 106, 121, 131, 147, 168, 224, 229, 254, 258, 280, 304, 337, 345, 354, 406, 433, 457, 482, 542, 574, 578, 582, 606, 614, 656, 660, 710, 766, 793, 829, 872, 897, 908, 916, 943, 957, 977, 996, 1005, 1039, 1052, 1067, 1073, 1104, 1129, 1142, 1192, 1213, 1225, 1263, 1278, 1287, 1312, 1321, 1340, 1374, 1378, 1382, 1396, 1398, 1405, 1414, 1443, 1473, 1482, 1484, 1486, 1489, 1502, 1503, 1510, 1750, 2158, 3015, 3029, 3031, 3042, 3045, 3059, 3060, 3084, 3094, 3109, 3114, 3119, 3124, 3143, 3165, 3244, 3460, 3689
Zero-point energy: 177.6 kcal/mol
Entropy at 298.15 K (vibrations below 60 cm^-1 counted as 60): 501.8 J/(mol K)
Rotational constants (GHz): 1.029, 0.467, 0.455